Conformers, computed (gas phase, atoms numbered as in the SMILES, hydrogens last, from a machine-learned potential, ±0.1 kcal/mol)

N#C[C@H]1CCC=C[C@H]1c1cccs1

conformer,shape,relative energy (kcal/mol)
1,C7-C8-C9-C10 -154°,0.00
2,C7-C8-C9-C10 39°,0.35
3,C7-C8-C9-C10 -145°,1.05

NN[C@H]1CCC[C@@H](C(F)(F)F)C1

conformer,shape,relative energy (kcal/mol)
1,H13-N1-N2-C3 -154°; N1-N2-C3-C4 70°; C6-C7-C8-F9 -178°; N2 on C3 equatorial; C8 on C7 equatorial,0.00
2,H13-N1-N2-C3 -90°; N1-N2-C3-C4 61°; C6-C7-C8-F9 62°; N2 on C3 equatorial; C8 on C7 equatorial,0.35
3,H13-N1-N2-C3 32°; N1-N2-C3-C4 175°; C6-C7-C8-F9 62°; N2 on C3 equatorial; C8 on C7 equatorial,0.55
4,H13-N1-N2-C3 86°; N1-N2-C3-C4 63°; C6-C7-C8-F9 -178°; N2 on C3 equatorial; C8 on C7 equatorial,0.65
5,H13-N1-N2-C3 -92°; N1-N2-C3-C4 -69°; C6-C7-C8-F9 -178°; N2 on C3 equatorial; C8 on C7 equatorial,0.68

CC(=O)OOC(=O)C[C@H]1CO1

conformer,shape,relative energy (kcal/mol)
1,C1-C2-O4-O5 177°; C2-O4-O5-C6 -78°; O4-O5-C6-O7 -2°; O5-C6-C8-C9 -105°; C6-C8-C9-C10 87°,0.00
2,C1-C2-O4-O5 178°; C2-O4-O5-C6 -77°; O4-O5-C6-O7 -3°; O5-C6-C8-C9 150°; C6-C8-C9-C10 -151°,0.23
3,C1-C2-O4-O5 177°; C2-O4-O5-C6 -78°; O4-O5-C6-O7 -1°; O5-C6-C8-C9 179°; C6-C8-C9-C10 95°,0.30
4,C1-C2-O4-O5 -179°; C2-O4-O5-C6 78°; O4-O5-C6-O7 1°; O5-C6-C8-C9 -175°; C6-C8-C9-C10 94°,0.43